# Conformers of CS/C(=C\c1nnc(F)o1)[C@]12CNCC[C@H]1CCN2 (computed, isolated molecules, atoms numbered as in the SMILES, hydrogens last, from a machine-learned potential, ±0.1 kcal/mol)

conformer: shape | ΔE (kcal/mol)
1: C1-S2-C3-C4 72°; C3-C4-C5-N6 -18°; S2-C3-C11-C12 -177°; C3 on C11 axial; N19 on C11 equatorial; C17 on C16 axial | 0.00
2: C1-S2-C3-C4 32°; C3-C4-C5-N6 18°; S2-C3-C11-C12 81°; C3 on C11 axial; N19 on C11 equatorial; C17 on C16 axial | 0.21
3: C1-S2-C3-C4 -53°; C3-C4-C5-N6 0°; S2-C3-C11-C12 -77°; C3 on C11 equatorial; N19 on C11 axial; C17 on C16 equatorial | 0.35
4: C1-S2-C3-C4 71°; C3-C4-C5-N6 -179°; S2-C3-C11-C12 -176°; C3 on C11 axial; N19 on C11 equatorial; C17 on C16 axial | 0.51
5: C1-S2-C3-C4 92°; C3-C4-C5-N6 168°; S2-C3-C11-C12 -54°; C3 on C11 axial; N19 on C11 equatorial; C17 on C16 axial | 1.67